# Isomers, computed (gas phase, 298.15 K)

## C13H14N8O3 (±4 kJ/mol)

| isomer | enthalpy above the lowest of these (kJ/mol) |
| --- | --- |
| CC(=O)N[C@@H](NC(=O)c1ncc(N)nn1)c1ccc(C(C)=O)nn1 | 0.0 |
| C#Cc1cnc(C(=O)CNCn2nnc(C(=O)COCC)n2)nn1 | 438.9 |
| N[C@@H](c1ccc(C#Cc2nn[nH]n2)c2c1C[C@H](NO)NC2)[N+](=O)[O-] | 566.1 |

## C4H4F3NO (±0.8 kJ/mol)

| isomer | enthalpy above the lowest of these (kJ/mol) |
| --- | --- |
| CC(=O)/N=C/C(F)(F)F | 0.0 |
| CC(=O)/N=C\C(F)(F)F | 7.9 |